# Dissociation curves (calculated, isolated molecules, molecules kept rigid in the shapes that they have in contact, zero with the same shapes far apart, ±0.1 kcal/mol)

## CCCC=S and OC=O, S···H

| distance (Å) | energy (kcal/mol) |
| --- | --- |
| 1.87 | -3.4 |
| 2.07 | -8.2 |
| 2.27 | -9.3 |
| 2.47 | -8.7 |
| 2.67 | -7.5 |
| 2.97 | -5.7 |
| 3.27 | -4.2 |
| 3.77 | -2.5 |
| 4.27 | -1.6 |
| 5.27 | -0.7 |
| 6.27 | -0.3 |
| 8.27 | -0.1 |

## CSC and Nc1ccccc1, S···H

| distance (Å) | energy (kcal/mol) |
| --- | --- |
| 2.27 | -2.7 |
| 2.47 | -4.6 |
| 2.67 | -5.1 |
| 2.87 | -4.8 |
| 3.07 | -4.3 |
| 3.37 | -3.4 |
| 3.67 | -2.6 |
| 4.17 | -1.6 |
| 4.67 | -1.0 |
| 5.67 | -0.4 |
| 6.67 | -0.2 |
| 8.67 | -0.1 |

## COC and CC(C)C, C···C

| distance (Å) | energy (kcal/mol) |
| --- | --- |
| 3.25 | -0.8 |
| 3.45 | -2.3 |
| 3.65 | -2.6 |
| 3.85 | -2.4 |
| 4.05 | -2.1 |
| 4.35 | -1.5 |
| 4.65 | -1.1 |
| 5.15 | -0.6 |
| 5.65 | -0.4 |
| 6.65 | -0.1 |
| 7.65 | -0.1 |
| 9.65 | 0.0 |

## O=C[N+](=O)[O-] and F, O···H

| distance (Å) | energy (kcal/mol) |
| --- | --- |
| 1.41 | -0.5 |
| 1.61 | -5.6 |
| 1.81 | -6.6 |
| 2.01 | -6.1 |
| 2.21 | -5.0 |
| 2.51 | -3.4 |
| 2.81 | -2.2 |
| 3.31 | -0.9 |
| 3.81 | -0.3 |
| 4.81 | 0.1 |
| 5.81 | 0.2 |
| 7.81 | 0.1 |